# Computed conformers (isolated molecules, atoms numbered as in the SMILES, hydrogens last, ±0.4 kJ/mol)

## CN[C@@H]1C[C@@](N)(S(=O)(=O)c2nc(C(C)C)n[nH]2)c2c[nH]cc21

conformer: shape | relative energy (kJ/mol)
1: C1-N2-C3-C4 -62°; C4-C5-N6-H30 -178°; C4-C5-S7-O8 53°; C5-S7-C10-N11 58°; N11-C12-C13-C14 -64° | 0.0
2: C1-N2-C3-C4 178°; C4-C5-N6-H30 -175°; C4-C5-S7-O8 56°; C5-S7-C10-N11 56°; N11-C12-C13-C14 15° | 6.1
3: C1-N2-C3-C4 -66°; C4-C5-N6-H30 -174°; C4-C5-S7-O8 -79°; C5-S7-C10-N11 55°; N11-C12-C13-C14 -174° | 7.5
4: C1-N2-C3-C4 -76°; C4-C5-N6-H30 180°; C4-C5-S7-O8 -54°; C5-S7-C10-N11 -73°; N11-C12-C13-C14 -104° | 12.8
5: C1-N2-C3-C4 -179°; C4-C5-N6-H30 57°; C4-C5-S7-O8 -80°; C5-S7-C10-N11 -134°; N11-C12-C13-C14 61°; hydrogen bond N17-H···N6 2.15 Å | 13.6

## CN[C@@H]1C[C@](N)(S(=O)(=O)c2nc(C(C)C)n[nH]2)c2c[nH]cc21

1: C1-N2-C3-C4 -66°; C4-C5-N6-H30 178°; C4-C5-S7-O8 79°; C5-S7-C10-N11 -57°; N11-C12-C13-C14 122°; hydrogen bond N2-H···O9 2.24 Å | 0.0
2: C1-N2-C3-C4 -177°; C4-C5-N6-H30 -174°; C4-C5-S7-O8 158°; C5-S7-C10-N11 -113°; N11-C12-C13-C14 60°; hydrogen bond N17-H···N2 1.83 Å | 0.9
3: C1-N2-C3-C4 178°; C4-C5-N6-H30 -61°; C4-C5-S7-O8 -177°; C5-S7-C10-N11 65°; N11-C12-C13-C14 -171°; hydrogen bond N2-H···N11 2.24 Å | 1.3
4: C1-N2-C3-C4 -77°; C4-C5-N6-H30 -61°; C4-C5-S7-O8 41°; C5-S7-C10-N11 -134°; N11-C12-C13-C14 172°; hydrogen bond N17-H···N2 1.83 Å | 4.4
5: C1-N2-C3-C4 -63°; C4-C5-N6-H30 175°; C4-C5-S7-O8 -50°; C5-S7-C10-N11 54°; N11-C12-C13-C14 8°; hydrogen bond N2-H···O8 2.26 Å | 7.1